**Conformers of OCC/C=N\CO (computed, gas phase, atoms numbered as in the SMILES, hydrogens last, machine-learned potential, ±0.4 kJ/mol)**

| conformer | shape | ΔE (kJ/mol) |
| --- | --- | --- |
| 1 | H8-O1-C2-C3 63°; O1-C2-C3-C4 -79°; C2-C3-C4-N5 85°; C4-N5-C6-O7 -101°; N5-C6-O7-H16 -49°; hydrogen bond O1-H···O7 1.97 Å | 0.0 |
| 2 | H8-O1-C2-C3 -179°; O1-C2-C3-C4 67°; C2-C3-C4-N5 -93°; C4-N5-C6-O7 0°; N5-C6-O7-H16 65°; hydrogen bond O7-H···O1 1.92 Å | 1.3 |
| 3 | H8-O1-C2-C3 66°; O1-C2-C3-C4 61°; C2-C3-C4-N5 -180°; C4-N5-C6-O7 177°; N5-C6-O7-H16 10° | 6.9 |
| 4 | H8-O1-C2-C3 174°; O1-C2-C3-C4 -63°; C2-C3-C4-N5 -109°; C4-N5-C6-O7 174°; N5-C6-O7-H16 10° | 8.3 |
| 5 | H8-O1-C2-C3 69°; O1-C2-C3-C4 175°; C2-C3-C4-N5 106°; C4-N5-C6-O7 -63°; N5-C6-O7-H16 -67° | 11.0 |

16
OCC/C=N\CO conformer 1, 0.0 kJ/mol
O -0.78 0.72 -1.58
C -1.07 1.37 -0.36
C 0.03 1.21 0.69
C -0.04 -0.14 1.36
N 0.46 -1.26 1.00
C 1.19 -1.34 -0.25
O 0.33 -1.90 -1.23
H -0.70 -0.23 -1.45
H -2.03 1.03 0.05
H -1.17 2.42 -0.61
H 0.99 1.39 0.22
H -0.11 1.97 1.46
H -0.64 -0.17 2.27
H 1.51 -0.39 -0.66
H 2.06 -1.98 -0.08
H -0.06 -2.69 -0.84

16
OCC/C=N\CO conformer 2, 1.3 kJ/mol
O -0.36 -0.56 1.60
C -1.27 0.41 1.10
C -0.66 1.05 -0.13
C -0.54 0.06 -1.27
N 0.41 -0.71 -1.63
C 1.69 -0.82 -0.99
O 1.99 -0.05 0.14
H -0.74 -1.00 2.36
H -1.47 1.17 1.85
H -2.22 -0.07 0.84
H 0.30 1.49 0.12
H -1.33 1.84 -0.46
H -1.45 -0.03 -1.87
H 1.81 -1.89 -0.78
H 2.44 -0.55 -1.74
H 1.40 -0.34 0.85

16
OCC/C=N\CO conformer 3, 6.9 kJ/mol
O -1.54 -2.02 1.30
C -1.21 -1.84 -0.06
C -0.58 -0.48 -0.33
C 0.70 -0.30 0.43
N 1.44 0.74 0.42
C 1.03 1.86 -0.39
O 1.94 2.92 -0.22
H -2.24 -1.40 1.53
H -2.08 -1.99 -0.70
H -0.50 -2.63 -0.30
H -1.29 0.31 -0.06
H -0.39 -0.37 -1.40
H 1.03 -1.13 1.05
H 0.99 1.57 -1.44
H 0.04 2.22 -0.09
H 2.68 2.54 0.26

16
OCC/C=N\CO conformer 4, 8.3 kJ/mol
O 2.08 -1.69 0.60
C 1.32 -0.64 1.19
C -0.12 -0.81 0.71
C -0.21 -0.66 -0.79
N -0.72 0.31 -1.43
C -1.32 1.42 -0.72
O -1.70 2.41 -1.65
H 3.00 -1.55 0.82
H 1.70 0.33 0.88
H 1.35 -0.70 2.28
H -0.75 -0.09 1.22
H -0.45 -1.81 0.98
H 0.23 -1.45 -1.38
H -2.21 1.07 -0.17
H -0.62 1.87 -0.01
H -1.59 2.00 -2.51